**Acidities (calculated, isolated molecules, 298.15 K, machine-learned potential, ±2 kJ/mol)**

**CSC[N+](=O)[O-]**

ion formed	atom	deprotonation enthalpy (kJ/mol)
CS[CH-][N+](=O)[O-]	C	1450

**CC(=O)N1CCC(F)CC1=O**

ion formed	atom	deprotonation enthalpy (kJ/mol)
CC(=O)N1CCC(F)[CH-]C1=O	C	1456
[CH2-]C(=O)N1CCC(F)CC1=O	C	1518

**COC(=O)c1ccc(N(N)C=NO)nc1**

ion formed	atom	deprotonation enthalpy (kJ/mol)
COC(=O)c1ccc(N(N)C=N[O-])nc1	O	1453
COC(=O)c1ccc(N([NH-])C=NO)nc1	N	1508

**Cc1cccc(C(=O)CC=O)c1**

ion formed	atom	deprotonation enthalpy (kJ/mol)
Cc1cccc(C(=O)[CH-]C=O)c1	C	1401

**CC(C)(C)c1c(N)cccc1CO**

ion formed	atom	deprotonation enthalpy (kJ/mol)
CC(C)(C)c1c([NH-])cccc1CO	N	1498
CC(C)(C)c1c(N)cccc1C[O-]	O	1538

**O=CCNS(=O)(=O)c1cccc([N+](=O)[O-])c1**

ion formed	atom	deprotonation enthalpy (kJ/mol)
O=CC[N-]S(=O)(=O)c1cccc([N+](=O)[O-])c1	N	1373
O=C[CH-]NS(=O)(=O)c1cccc([N+](=O)[O-])c1	C	1393